Calculated bond dissociation enthalpies of CS(=O)CCCB(O)O (isolated molecules, 298.15 K, ±0.5 kcal/mol)

{"bond": "B-O", "radicals_formed": "CS(=O)CCC[B]O + hydroxyl radical ([OH])", "bond_dissociation_enthalpy_kcal_per_mol": 153.8}
{"bond": "O-H", "radicals_formed": "CS(=O)CCCB([O])O + hydrogen atom ([H])", "bond_dissociation_enthalpy_kcal_per_mol": 119.2}
{"bond": "C-B", "radicals_formed": "[CH2]CCS(C)=O + O[B]O", "bond_dissociation_enthalpy_kcal_per_mol": 108.0}
{"bond": "C-H", "radicals_formed": "[CH2]S(=O)CCCB(O)O + hydrogen atom ([H])", "bond_dissociation_enthalpy_kcal_per_mol": 101.7}
{"bond": "C-H", "radicals_formed": "CS(=O)[CH]CCB(O)O + hydrogen atom ([H])", "bond_dissociation_enthalpy_kcal_per_mol": 99.1}
{"bond": "C-H", "radicals_formed": "CS(=O)CC[CH]B(O)O + hydrogen atom ([H])", "bond_dissociation_enthalpy_kcal_per_mol": 96.7}
{"bond": "C-H", "radicals_formed": "CS(=O)C[CH]CB(O)O + hydrogen atom ([H])", "bond_dissociation_enthalpy_kcal_per_mol": 95.9}
{"bond": "C-C", "radicals_formed": "[CH2]S(C)=O + [CH2]CB(O)O", "bond_dissociation_enthalpy_kcal_per_mol": 93.1}
{"bond": "C-C", "radicals_formed": "[CH2]CS(C)=O + [CH2]B(O)O", "bond_dissociation_enthalpy_kcal_per_mol": 88.1}
{"bond": "C-S", "radicals_formed": "C[S]=O + [CH2]CCB(O)O", "bond_dissociation_enthalpy_kcal_per_mol": 58.7}
{"bond": "C-S", "radicals_formed": "methyl radical ([CH3]) + O=[S]CCCB(O)O", "bond_dissociation_enthalpy_kcal_per_mol": 56.5}